# Reaction enthalpies from bond strengths (calculated, gas phase, 298.15 K, bond dissociation enthalpies in kcal/mol, machine-learned potential, ±0.5 kcal/mol)

O=C1C=CCC(C(F)F)C1 + O -> OC(F)F + O=C1C=CCCC1
Broken: C-C in O=C1C=CCC(C(F)F)C1 93.8, O-H in O 118.6
Formed: C-O in OC(F)F 111.9, C-H in O=C1C=CCCC1 98.6
ΔH = 212.4 - 210.5 = 1.9 kcal/mol